**Conformers, computed (gas phase, atoms numbered as in the SMILES, hydrogens last, from a machine-learned potential, ±0.1 kcal/mol)**

C=C[C@@H](O)[C@@H](O)CCF

conformer	shape	ΔE (kcal/mol)
1	C1-C2-C3-O4 -1°; C2-C3-O4-H14 174°; C2-C3-C5-O6 175°; C3-C5-O6-H16 166°; C3-C5-C7-C8 170°; hydrogen bond O4-H···O6 2.27 Å	0.00
2	C1-C2-C3-O4 138°; C2-C3-O4-H14 -160°; C2-C3-C5-O6 67°; C3-C5-O6-H16 -49°; C3-C5-C7-C8 -54°	0.81
3	C1-C2-C3-O4 128°; C2-C3-O4-H14 51°; C2-C3-C5-O6 -174°; C3-C5-O6-H16 29°; C3-C5-C7-C8 -66°; hydrogen bond O6-H···O4 2.09 Å	1.00
4	C1-C2-C3-O4 -4°; C2-C3-O4-H14 -68°; C2-C3-C5-O6 172°; C3-C5-O6-H16 50°; C3-C5-C7-C8 174°	1.10
5	C1-C2-C3-O4 114°; C2-C3-O4-H14 -48°; C2-C3-C5-O6 -63°; C3-C5-O6-H16 -51°; C3-C5-C7-C8 56°	1.41

C=C[C@@H](O)[C@H](O)CCF

conformer	shape	ΔE (kcal/mol)
1	C1-C2-C3-O4 119°; C2-C3-O4-H14 -60°; C2-C3-C5-O6 -175°; C3-C5-O6-H16 48°; C3-C5-C7-C8 -176°; hydrogen bond O6-H···O4 2.16 Å	0.00
2	C1-C2-C3-O4 116°; C2-C3-O4-H14 -44°; C2-C3-C5-O6 -62°; C3-C5-O6-H16 -48°; C3-C5-C7-C8 -174°; hydrogen bond O6-H···O4 2.23 Å	0.70
3	C1-C2-C3-O4 3°; C2-C3-O4-H14 -162°; C2-C3-C5-O6 -76°; C3-C5-O6-H16 -23°; C3-C5-C7-C8 65°; hydrogen bond O6-H···O4 2.09 Å	0.91
4	C1-C2-C3-O4 -8°; C2-C3-O4-H14 169°; C2-C3-C5-O6 -179°; C3-C5-O6-H16 154°; C3-C5-C7-C8 164°; hydrogen bond O4-H···O6 2.17 Å	1.36
5	C1-C2-C3-O4 116°; C2-C3-O4-H14 -44°; C2-C3-C5-O6 -64°; C3-C5-O6-H16 -49°; C3-C5-C7-C8 -178°; hydrogen bond O6-H···O4 2.20 Å	1.59

C=C[C@@H](O)[C@@H](O)COC

conformer	shape	ΔE (kcal/mol)
1	C1-C2-C3-O4 0°; C2-C3-O4-H14 171°; C2-C3-C5-O6 -180°; C3-C5-O6-H16 163°; C3-C5-C7-O8 -171°; hydrogen bond O4-H···O6 2.22 Å; hydrogen bond O6-H···O8 2.15 Å	0.00
2	C1-C2-C3-O4 129°; C2-C3-O4-H14 67°; C2-C3-C5-O6 -175°; C3-C5-O6-H16 36°; C3-C5-C7-O8 -50°; hydrogen bond O4-H···O8 1.97 Å; hydrogen bond O6-H···O4 2.14 Å	0.70
3	C1-C2-C3-O4 119°; C2-C3-O4-H14 79°; C2-C3-C5-O6 -65°; C3-C5-O6-H16 176°; C3-C5-C7-O8 180°; hydrogen bond O4-H···O6 2.21 Å	1.63
4	C1-C2-C3-O4 -7°; C2-C3-O4-H14 -53°; C2-C3-C5-O6 59°; C3-C5-O6-H16 165°; C3-C5-C7-O8 -173°; hydrogen bond O6-H···O8 2.18 Å	1.98
5	C1-C2-C3-O4 -5°; C2-C3-O4-H14 -54°; C2-C3-C5-O6 57°; C3-C5-O6-H16 84°; C3-C5-C7-O8 -68°; hydrogen bond O6-H···O8 2.18 Å	2.03

C=C[C@@H](O)[C@H](O)Cc1ccccc1

conformer	shape	ΔE (kcal/mol)
1	C1-C2-C3-O4 -7°; C2-C3-O4-H18 82°; C2-C3-C5-O6 -68°; C3-C5-O6-H20 59°; C3-C5-C7-C8 -64°; hydrogen bond O4-H···O6 2.26 Å	0.00
2	C1-C2-C3-O4 119°; C2-C3-O4-H18 -63°; C2-C3-C5-O6 -173°; C3-C5-O6-H20 43°; C3-C5-C7-C8 52°; hydrogen bond O6-H···O4 2.12 Å	0.35
3	C1-C2-C3-O4 116°; C2-C3-O4-H18 -45°; C2-C3-C5-O6 -62°; C3-C5-O6-H20 -50°; C3-C5-C7-C8 -62°; hydrogen bond O6-H···O4 2.24 Å	0.53
4	C1-C2-C3-O4 118°; C2-C3-O4-H18 157°; C2-C3-C5-O6 -168°; C3-C5-O6-H20 -78°; C3-C5-C7-C8 68°; hydrogen bond O4-H···O6 2.10 Å	0.78
5	C1-C2-C3-O4 4°; C2-C3-O4-H18 74°; C2-C3-C5-O6 -70°; C3-C5-O6-H20 -168°; C3-C5-C7-C8 174°; hydrogen bond O4-H···O6 2.22 Å	0.86

C=CC[C@@H](O)[C@@H](C)O

conformer	shape	ΔE (kcal/mol)
1	C1-C2-C3-C4 -106°; C2-C3-C4-O5 61°; C3-C4-O5-H15 -47°; C3-C4-C6-C7 65°; C4-C6-O8-H20 46°; hydrogen bond O8-H···O5 2.16 Å	0.00
2	C1-C2-C3-C4 -106°; C2-C3-C4-O5 59°; C3-C4-O5-H15 -38°; C3-C4-C6-C7 174°; C4-C6-O8-H20 -52°	0.18
3	C1-C2-C3-C4 101°; C2-C3-C4-O5 -62°; C3-C4-O5-H15 45°; C3-C4-C6-C7 62°; C4-C6-O8-H20 42°; hydrogen bond O8-H···O5 2.19 Å	0.60
4	C1-C2-C3-C4 17°; C2-C3-C4-O5 62°; C3-C4-O5-H15 -50°; C3-C4-C6-C7 66°; C4-C6-O8-H20 45°; hydrogen bond O8-H···O5 2.14 Å	1.38
5	C1-C2-C3-C4 117°; C2-C3-C4-O5 170°; C3-C4-O5-H15 76°; C3-C4-C6-C7 173°; C4-C6-O8-H20 -168°; hydrogen bond O5-H···O8 2.23 Å	1.72

C=CC[C@@H](O)[C@@H](O)C1CCC1

conformer	shape	ΔE (kcal/mol)
1	C1-C2-C3-C4 -107°; C2-C3-C4-O5 66°; C3-C4-O5-H18 -53°; C3-C4-C6-O7 177°; C4-C6-O7-H20 49°; hydrogen bond O7-H···O5 2.23 Å	0.00
2	C1-C2-C3-C4 106°; C2-C3-C4-O5 -55°; C3-C4-O5-H18 25°; C3-C4-C6-O7 -70°; C4-C6-O7-H20 -58°	0.71
3	C1-C2-C3-C4 121°; C2-C3-C4-O5 61°; C3-C4-O5-H18 -164°; C3-C4-C6-O7 -62°; C4-C6-O7-H20 -44°; hydrogen bond O7-H···O5 2.26 Å	1.03
4	C1-C2-C3-C4 12°; C2-C3-C4-O5 68°; C3-C4-O5-H18 -56°; C3-C4-C6-O7 -179°; C4-C6-O7-H20 44°; hydrogen bond O7-H···O5 2.16 Å	1.47
5	C1-C2-C3-C4 123°; C2-C3-C4-O5 180°; C3-C4-O5-H18 -71°; C3-C4-C6-O7 -180°; C4-C6-O7-H20 46°; hydrogen bond O7-H···O5 2.18 Å	1.53